Deprotonation enthalpies of COC(=O)c1ccc(S)nc1 (computed, isolated molecules, 298.15 K, ±0.5 kcal/mol)

ion formed: atom, deprotonation enthalpy (kcal/mol)
- COC(=O)c1ccc([S-])nc1: S, 331.5